**Bond strengths, computed (isolated molecules, 298.15 K, ±0.02 eV)**

BrCC=Cc1ccncc1:

bond: radicals formed | bond dissociation enthalpy (eV)
- C-Br: bromine atom, [Br] + [CH2]C=Cc1ccncc1 | 2.248
- C-C: [CH2]Br + [CH]=Cc1ccncc1 | 4.383
- C-C: [CH]=CCBr + [c]1ccncc1 | 5.061
- C-H: Br[CH]C=Cc1ccncc1 + hydrogen atom, [H] | 3.541
- C-H: BrC[C]=Cc1ccncc1 + hydrogen atom, [H] | 4.647
- C-H: BrCC=[C]c1ccncc1 + hydrogen atom, [H] | 4.557
- C-H: BrCC=Cc1[c]cncc1 + hydrogen atom, [H] | 4.920
- C-H: BrCC=Cc1c[c]ncc1 + hydrogen atom, [H] | 4.658

C#CC=CC:

- C-C: [C]#C + [CH]=CC | 6.029
- C-C: [CH]=CC#C + methyl radical, [CH3] | 4.533
- C-H: [C]#CC=CC + hydrogen atom, [H] | 5.627
- C-H: C#C[C]=CC + hydrogen atom, [H] | 4.444
- C-H: C#CC=[C]C + hydrogen atom, [H] | 4.756
- C-H: C#CC=C[CH2] + hydrogen atom, [H] | 3.634

C#CC=CCC(=O)OC:

- C-C: [C]#C + [CH]=CCC(=O)OC | 6.033
- C-C: [CH]=CC#C + [CH2]C(=O)OC | 4.323
- C-C: C#CC=C[CH2] + CO[C]=O | 3.249
- C-O: C#CC=CC[C]=O + methoxy radical, C[O] | 4.352
- C-O: C#CC=CCC([O])=O + methyl radical, [CH3] | 3.823
- C-H: [C]#CC=CCC(=O)OC + hydrogen atom, [H] | 5.652
- C-H: C#C[C]=CCC(=O)OC + hydrogen atom, [H] | 4.456
- C-H: C#CC=[C]CC(=O)OC + hydrogen atom, [H] | 4.839
- C-H: C#CC=C[CH]C(=O)OC + hydrogen atom, [H] | 3.417
- C-H: C#CC=CCC(=O)O[CH2] + hydrogen atom, [H] | 4.317

C#CC=CCC(C)=O:

- C-C: [C]#C + [CH]=CCC(C)=O | 6.032
- C-C: [CH]=CC#C + [CH2]C(C)=O | 4.249
- C-C: C#CC=C[CH2] + acetyl radical, C[C]=O | 2.821
- C-C: C#CC=CC[C]=O + methyl radical, [CH3] | 3.678
- C-H: [C]#CC=CCC(C)=O + hydrogen atom, [H] | 5.642
- C-H: C#C[C]=CCC(C)=O + hydrogen atom, [H] | 4.456
- C-H: C#CC=[C]CC(C)=O + hydrogen atom, [H] | 4.803
- C-H: C#CC=C[CH]C(C)=O + hydrogen atom, [H] | 3.399
- C-H: C#CC=CCC([CH2])=O + hydrogen atom, [H] | 4.163